## Enthalpies of isomers of C10H12O3, computed (isolated molecules, 298.15 K, ±1 kJ/mol)

isomer	enthalpy above the lowest of these (kJ/mol)
C=CO[C@H](/C=C\c1ccco1)OC	11
C=CO[C@H](/C=C/c1ccco1)OC	0